## Calculated conformers of COc1ccc(C)[nH]1 (isolated molecules, atoms numbered as in the SMILES, hydrogens last, ±0.4 kJ/mol)

conformer: shape, energy above the lowest (kJ/mol)
1: C1-O2-C3-C4 0°, 0.00
2: C1-O2-C3-C4 -179°, 17.64